**Electron affinities of radicals (computed, gas phase, 298.15 K, ±2 kJ/mol)**

{"radical": "CC(C)(C)c1ccnc([NH])n1", "anion": "CC(C)(C)c1ccnc([NH-])n1", "electron_affinity_kj_per_mol": 235}
{"radical": "CC([CH]C(N)=O)Cc1ccccc1", "anion": "CC([CH-]C(N)=O)Cc1ccccc1", "electron_affinity_kj_per_mol": 163}
{"radical": "CC(CC([NH])=O)Cc1ccccc1", "anion": "CC(CC([NH-])=O)Cc1ccccc1", "electron_affinity_kj_per_mol": 292}
{"radical": "CNC12CCNC(Br)C1(C([NH])=O)SCN2", "anion": "CNC12CCNC(Br)C1(C([NH-])=O)SCN2", "electron_affinity_kj_per_mol": 319}
{"radical": "CNC12CCNC(Br)C1(C(N)=O)SC[N]2", "anion": "CNC12CCNC(Br)C1(C(N)=O)SC[N-]2", "electron_affinity_kj_per_mol": 207}
{"radical": "O=C1[N]C(=O)C(c2ccccc2)C1CCl", "anion": "O=C1[N-]C(=O)C(c2ccccc2)C1CCl", "electron_affinity_kj_per_mol": 426}
{"radical": "O=C1NC(=O)C(CCl)[C]1c1ccccc1", "anion": "O=C1NC(=O)C(CCl)[C-]1c1ccccc1", "electron_affinity_kj_per_mol": 241}
{"radical": "COCC(Br)CB([O])O", "anion": "COCC(Br)CB([O-])O", "electron_affinity_kj_per_mol": 345}
{"radical": "C=CC1=CC[CH]S1(=O)=O", "anion": "C=CC1=CC[CH-]S1(=O)=O", "electron_affinity_kj_per_mol": 180}
{"radical": "Cc1ccc(Br)nc1[NH]", "anion": "Cc1ccc(Br)nc1[NH-]", "electron_affinity_kj_per_mol": 233}